**Proton affinities of C=CCOC=CCCl (calculated, isolated molecules, 298.15 K, ±0.02 eV)**

ion formed: atom; proton affinity (eV)
- C=CC[OH+]C=CCCl: O; 8.387